Isomers (computed, isolated molecules, 298.15 K):

C6H6ClNO (±0.8 kJ/mol):

| isomer | ΔH relative to the lowest isomer listed (kJ/mol) |
| --- | --- |
| Cl[C@@H]1N[C@@H]1c1ccco1 | 7 |
| Cl[C@@H]1N[C@H]1c1ccco1 | 0 |

C10H11NOS (±2 kJ/mol):

| isomer | ΔH relative to the lowest isomer listed (kJ/mol) |
| --- | --- |
| C#CC/N=C(\Cc1cccs1)OC | 179 |
| C#CC/C(=N\Cc1cccs1)OC | 178 |
| CSC[C@@H](C#N)Oc1ccccc1 | 6 |
| C[S@@](=O)CCc1ccc(C#N)cc1 | 0 |